## Calculated geometry (gas phase, Å, at the energy minimum)

### C=CC/C=N\CC=C, C7H11N

Rotational constants (GHz): 4.199, 1.144, 1.104

19
C7H11N
C 0.37 1.40 0.44
C 0.64 -1.61 -1.54
H 0.31 0.15 -2.67
H -0.74 0.87 3.71
H 1.47 -1.09 -3.40
H 1.17 -2.55 -1.51
C -1.13 -0.11 -0.56
H -0.89 -2.17 -0.18
C 0.81 -0.80 -2.59
H 0.64 2.41 0.16
C 0.28 1.33 1.93
C -0.77 0.89 2.63
N -0.90 1.10 -0.22
H -2.07 -0.29 -1.07
H 1.18 0.75 0.09
H 0.37 -1.19 0.54
H 1.17 1.67 2.46
H -1.67 0.56 2.14
C -0.25 -1.31 -0.36

### C=CC/C=N/CCC, C7H13N

Rotational constants (GHz): 3.966, 0.900, 0.778

21
C7H13N
H 0.89 -1.22 -3.34
H -1.53 1.45 1.25
C -0.48 -0.31 2.06
C -0.58 2.00 3.03
H 0.08 -0.53 2.97
C -0.91 1.12 2.08
H 1.36 -0.10 0.84
C 0.23 -0.98 -2.50
H 1.84 -0.96 -1.05
H -1.35 -0.97 2.01
H 0.89 1.08 -2.30
H 1.10 -2.55 -1.32
N -0.01 -1.32 -0.09
H -0.47 0.87 -3.40
C -0.03 0.52 -2.46
H -0.91 3.02 2.99
H 0.04 1.70 3.87
C 0.89 -1.49 -1.22
H -0.70 -1.52 -2.65
H -0.72 0.78 -1.65
C 0.38 -0.59 0.86

### C=CC/C=N\CS, C5H9NS

Rotational constants (GHz): 4.285, 1.116, 1.096

16
C5H9NS
N 0.00 -1.45 -0.65
H 1.49 0.89 -1.25
C -1.02 0.74 -0.04
H 0.86 -0.56 1.10
H 1.84 2.63 -0.75
C 0.61 -1.53 0.66
C -0.01 1.86 -0.12
H -2.00 1.13 -0.33
H -0.30 2.78 0.37
C -0.71 -0.43 -0.93
H -1.12 0.42 1.00
H -1.12 -0.39 -1.93
H -0.67 -3.45 1.17
C 1.16 1.79 -0.74
S -0.50 -2.32 1.87
H 1.51 -2.12 0.58

### C=CC/C=N/Cc1ccccc1, C11H13N

Rotational constants (GHz): 2.114, 0.369, 0.356

25
C11H13N
H -0.80 0.14 2.24
H -2.62 -1.81 0.36
C 1.52 0.03 -1.62
H 1.34 3.77 -2.57
H 1.13 3.09 -0.21
H 0.72 1.38 1.39
H 1.66 2.06 -4.33
H -4.62 -1.95 1.74
H 1.77 -0.33 -3.71
C -2.53 -1.96 1.43
C 1.57 1.76 -3.30
H 1.56 -1.01 -1.34
C -0.40 -0.76 1.75
H -3.58 -2.17 3.25
C 1.64 0.42 -2.95
C 1.34 0.99 -0.62
C 1.28 2.34 -0.98
C 1.39 2.72 -2.31
H 2.26 0.53 1.25
H -0.58 -2.84 1.49
H -1.18 -2.25 3.05
C 1.25 0.60 0.83
C -1.14 -2.04 1.98
N 0.63 -0.70 1.00
C -3.63 -2.02 2.18

### C=CC/C=N\Cc1ccccc1, C11H13N

Rotational constants (GHz): 1.279, 0.734, 0.581

25
C11H13N
C 0.56 -3.31 0.09
C 0.17 -2.04 0.19
H -0.83 -0.85 1.65
C 1.34 1.61 -1.75
C -1.76 1.20 0.41
H -2.33 2.11 0.23
H -1.80 1.01 1.49
H -2.57 -1.85 -0.69
H -0.00 -4.11 0.56
C -2.09 -1.08 -0.08
H 0.43 1.54 2.00
H 1.59 1.62 -2.80
N -2.41 0.12 -0.34
C 0.68 1.56 0.94
C -1.08 -1.61 0.91
H 0.75 -1.26 -0.28
H 2.78 1.86 1.30
H -0.76 1.30 -2.10
H 3.36 1.89 -1.10
C 2.34 1.76 -0.80
H 1.46 -3.58 -0.44
H -1.51 -2.46 1.43
C -0.32 1.41 -0.01
C 0.01 1.43 -1.36
C 2.01 1.74 0.55

### C=CC/N=C\CC(=O)OC, C7H11NO2

Rotational constants (GHz): 1.635, 1.146, 0.863

21
C7H11NO2
C 0.53 -1.26 1.51
H -1.88 0.57 -1.63
C 1.82 0.78 -0.12
H -1.96 2.35 -1.61
C -1.53 -1.84 0.22
C 1.34 0.95 1.31
H -2.60 -1.97 0.16
O 0.60 -0.27 -1.92
H 0.90 -1.97 2.25
C -1.35 1.49 -1.83
O -0.21 1.60 -0.97
C 0.69 0.62 -1.11
H -1.55 -1.21 2.23
H 1.47 1.93 1.74
N 0.79 0.07 2.04
C -0.95 -1.43 1.35
H 1.02 -1.47 0.55
H -0.95 -2.04 -0.67
H 2.38 1.67 -0.41
H 2.48 -0.08 -0.23
H -1.03 1.50 -2.87